A relaxed molecule: computed positions (Å); atoms in the order of the SMILES, hydrogens last

atom	x (Å)	y (Å)	z (Å)
O1	-0.564	0.061	-1.259
C2	-0.018	-0.411	-0.312
C3	-0.525	-1.561	0.518
O4	-1.580	-2.208	-0.132
O5	1.164	0.051	0.226
O6	1.651	1.145	-0.510
N7	0.929	2.378	-0.063
O8	1.360	3.317	-0.644
O9	0.084	2.233	0.758
H10	-0.830	-1.146	1.484
H11	0.283	-2.269	0.697
H12	-1.955	-1.586	-0.764

Bonds of each atom but hydrogen, with their lengths:
O1: C2 1.191
C2: O1 1.191, C3 1.506, O5 1.378
C3: C2 1.506, O4 1.398, H10 1.095, H11 1.089
O4: C3 1.398, H12 0.963
O5: C2 1.378, O6 1.406
O6: O5 1.406, N7 1.497
N7: O6 1.497, O8 1.185, O9 1.187
O8: N7 1.185
O9: N7 1.187

Double bonds: O1=C2, N7=O8

SMILES: O=C(CO)OO[N+](=O)[O-]